**Conformers (computed, isolated molecules, atoms numbered as in the SMILES, hydrogens last, ±0.1 kcal/mol)**

CC(C)Oc1nnsn1

| conformer | shape | energy above the lowest (kcal/mol) |
| --- | --- | --- |
| 1 | C1-C2-O4-C5 -79°; C2-O4-C5-N6 179° | 0.00 |
| 2 | C1-C2-O4-C5 -160°; C2-O4-C5-N6 3° | 0.83 |
| 3 | C1-C2-O4-C5 64°; C2-O4-C5-N6 -180° | 2.47 |
| 4 | C1-C2-O4-C5 64°; C2-O4-C5-N6 1° | 3.33 |

C=C(C)/C=C\c1cccc(N)c1

| conformer | shape | energy above the lowest (kcal/mol) |
| --- | --- | --- |
| 1 | C1-C2-C4-C5 -179°; C4-C5-C6-C7 91°; C9-C10-N11-H23 -156° | 0.00 |
| 2 | C1-C2-C4-C5 -131°; C4-C5-C6-C7 -150°; C9-C10-N11-H23 26° | 0.25 |
| 3 | C1-C2-C4-C5 -45°; C4-C5-C6-C7 141°; C9-C10-N11-H23 28° | 0.47 |
| 4 | C1-C2-C4-C5 -48°; C4-C5-C6-C7 -41°; C9-C10-N11-H23 -156° | 0.65 |

CS(=O)(=O)[C@@H]1CCC[C@@H](C#N)N1

| conformer | shape | energy above the lowest (kcal/mol) |
| --- | --- | --- |
| 1 | C1-S2-C5-C6 -170°; S2 on C5 equatorial; C10 on C9 axial | 0.00 |
| 2 | C1-S2-C5-C6 -48°; S2 on C5 equatorial; C10 on C9 axial | 4.77 |
| 3 | C1-S2-C5-C6 -178° | 4.81 |
| 4 | C1-S2-C5-C6 -67° | 5.81 |
| 5 | C1-S2-C5-C6 -168°; hydrogen bond N12-H···O3 2.29 Å | 6.03 |

CS(=O)(=O)[C@@H]1CCC[C@H](C#N)N1

| conformer | shape | energy above the lowest (kcal/mol) |
| --- | --- | --- |
| 1 | C1-S2-C5-C6 60°; S2 on C5 equatorial; C10 on C9 equatorial | 0.00 |
| 2 | C1-S2-C5-C6 -172°; S2 on C5 equatorial; C10 on C9 equatorial | 0.33 |
| 3 | C1-S2-C5-C6 -77°; S2 on C5 equatorial; C10 on C9 equatorial | 3.18 |
| 4 | C1-S2-C5-C6 172°; S2 on C5 equatorial; C10 on C9 equatorial | 4.22 |
| 5 | C1-S2-C5-C6 -47°; S2 on C5 equatorial; C10 on C9 equatorial | 5.13 |